## Conformers, computed (isolated molecules, atoms numbered as in the SMILES, hydrogens last, ±0.004 eV)

### O=C(Oc1ncno1)c1c[nH]c2ccc(S)cc12

{"conformer": "1", "shape": "O1-C2-O3-C4 0°; C2-O3-C4-N5 101°; O1-C2-C9-C10 -178°; C14-C15-S16-H24 180°", "relative_energy_ev": 0.000}
{"conformer": "2", "shape": "O1-C2-O3-C4 1°; C2-O3-C4-N5 97°; O1-C2-C9-C10 -180°; C14-C15-S16-H24 24°", "relative_energy_ev": 0.019}
{"conformer": "3", "shape": "O1-C2-O3-C4 1°; C2-O3-C4-N5 97°; O1-C2-C9-C10 -180°; C14-C15-S16-H24 -20°", "relative_energy_ev": 0.019}
{"conformer": "4", "shape": "O1-C2-O3-C4 0°; C2-O3-C4-N5 -99°; O1-C2-C9-C10 180°; C14-C15-S16-H24 35°", "relative_energy_ev": 0.019}

### CN(C)[C@@H]1C=C([N+](=O)[O-])C1

{"conformer": "1", "shape": "C1-N2-C4-C5 -66°; C5-C6-N7-O8 179°", "relative_energy_ev": 0.000}
{"conformer": "2", "shape": "C1-N2-C4-C5 176°; C5-C6-N7-O8 -3°", "relative_energy_ev": 0.018}
{"conformer": "3", "shape": "C1-N2-C4-C5 -82°; C5-C6-N7-O8 -4°", "relative_energy_ev": 0.039}

### C=C(C)COCS

{"conformer": "1", "shape": "C1-C2-C4-O5 -121°; C2-C4-O5-C6 64°; C4-O5-C6-S7 67°; O5-C6-S7-H17 68°", "relative_energy_ev": 0.000}
{"conformer": "2", "shape": "C1-C2-C4-O5 127°; C2-C4-O5-C6 175°; C4-O5-C6-S7 70°; O5-C6-S7-H17 69°", "relative_energy_ev": 0.037}
{"conformer": "3", "shape": "C1-C2-C4-O5 9°; C2-C4-O5-C6 80°; C4-O5-C6-S7 73°; O5-C6-S7-H17 67°", "relative_energy_ev": 0.038}
{"conformer": "4", "shape": "C1-C2-C4-O5 -3°; C2-C4-O5-C6 176°; C4-O5-C6-S7 -72°; O5-C6-S7-H17 -69°", "relative_energy_ev": 0.041}
{"conformer": "5", "shape": "C1-C2-C4-O5 126°; C2-C4-O5-C6 -70°; C4-O5-C6-S7 176°; O5-C6-S7-H17 68°", "relative_energy_ev": 0.101}

### CP(C)[C@@]1(O[C@@H]2COCSC2)CCCN1

{"conformer": "1", "shape": "C1-P2-C4-O5 -53°; P2-C4-O5-C6 -178°; C4-O5-C6-C7 -135°; O5 on C6 equatorial", "relative_energy_ev": 0.000}
{"conformer": "2", "shape": "C1-P2-C4-O5 -172°; P2-C4-O5-C6 -173°; C4-O5-C6-C7 -132°; O5 on C6 equatorial", "relative_energy_ev": 0.047}
{"conformer": "3", "shape": "C1-P2-C4-O5 176°; P2-C4-O5-C6 -91°; C4-O5-C6-C7 -103°; O5 on C6 equatorial", "relative_energy_ev": 0.091}
{"conformer": "4", "shape": "C1-P2-C4-O5 58°; P2-C4-O5-C6 -162°; C4-O5-C6-C7 -137°; O5 on C6 axial", "relative_energy_ev": 0.112}
{"conformer": "5", "shape": "C1-P2-C4-O5 -166°; P2-C4-O5-C6 -71°; C4-O5-C6-C7 -105°; O5 on C6 axial", "relative_energy_ev": 0.137}

### CP(C)[C@@]1(O[C@H]2COCSC2)CCCN1

{"conformer": "1", "shape": "C1-P2-C4-O5 -63°; P2-C4-O5-C6 -72°; C4-O5-C6-C7 136°; O5 on C6 equatorial", "relative_energy_ev": 0.000}
{"conformer": "2", "shape": "C1-P2-C4-O5 -176°; P2-C4-O5-C6 -75°; C4-O5-C6-C7 121°; O5 on C6 equatorial", "relative_energy_ev": 0.069}
{"conformer": "3", "shape": "C1-P2-C4-O5 -165°; P2-C4-O5-C6 -72°; C4-O5-C6-C7 136°; O5 on C6 axial", "relative_energy_ev": 0.087}
{"conformer": "4", "shape": "C1-P2-C4-O5 -163°; P2-C4-O5-C6 -70°; C4-O5-C6-C7 112°; O5 on C6 axial", "relative_energy_ev": 0.098}

### CC(=O)[C@@H]1C[C@@](O)(F)[C@@H]2NCC[C@@H](Cl)C[C@@H]21

{"conformer": "1", "shape": "C1-C2-C4-C5 -81°; C5-C6-O7-H23 -146°; hydrogen bond O7-H···N10 1.97 Å; hydrogen bond N10-H···O3 2.12 Å", "relative_energy_ev": 0.000}
{"conformer": "2", "shape": "C1-C2-C4-C5 -65°; C5-C6-O7-H23 -147°; hydrogen bond O7-H···N10 1.98 Å; hydrogen bond N10-H···O3 2.13 Å", "relative_energy_ev": 0.003}
{"conformer": "3", "shape": "C1-C2-C4-C5 -176°; C5-C6-O7-H23 -147°; hydrogen bond O7-H···N10 1.99 Å", "relative_energy_ev": 0.019}
{"conformer": "4", "shape": "C1-C2-C4-C5 -149°; C5-C6-O7-H23 -45°; hydrogen bond O7-H···O3 1.84 Å", "relative_energy_ev": 0.170}
{"conformer": "5", "shape": "C1-C2-C4-C5 -147°; C5-C6-O7-H23 -4°; hydrogen bond O7-H···O3 1.92 Å", "relative_energy_ev": 0.210}